# Enthalpies of homolysis, computed (gas phase, 298.15 K, machine-learned potential, ±0.4 kcal/mol)

## CC(C)(Cl)CF

| bond | radicals formed | enthalpy of homolysis (kcal/mol) |
| --- | --- | --- |
| C-F | [CH2]C(C)(C)Cl + [F] | 112.3 |
| C-H | [CH2]C(C)(Cl)CF + [H] | 102.2 |
| C-H | CC(C)(Cl)[CH]F + [H] | 99.7 |
| C-C | C[C](C)Cl + [CH2]F | 89.2 |
| C-C | [CH3] + C[C](Cl)CF | 88.9 |
| C-Cl | C[C](C)CF + [Cl] | 84.9 |

## CC(C)(Cl)CN

| bond | radicals formed | enthalpy of homolysis (kcal/mol) |
| --- | --- | --- |
| C-H | [CH2]C(C)(Cl)CN + [H] | 101.3 |
| N-H | CC(C)(Cl)C[NH] + [H] | 100.0 |
| C-H | CC(C)(Cl)[CH]N + [H] | 90.9 |
| C-C | [CH3] + C[C](Cl)CN | 88.5 |
| C-Cl | C[C](C)CN + [Cl] | 86.6 |
| C-N | [CH2]C(C)(C)Cl + [NH2] | 86.4 |
| C-C | C[C](C)Cl + [CH2]N | 81.0 |

## CC(C)(Cl)CS

| bond | radicals formed | enthalpy of homolysis (kcal/mol) |
| --- | --- | --- |
| C-H | [CH2]C(C)(Cl)CS + [H] | 101.6 |
| C-H | CC(C)(Cl)[CH]S + [H] | 93.9 |
| S-H | CC(C)(Cl)C[S] + [H] | 86.8 |
| C-C | [CH3] + C[C](Cl)CS | 86.3 |
| C-Cl | C[C](C)CS + [Cl] | 83.3 |
| C-C | C[C](C)Cl + [CH2]S | 81.1 |
| C-S | [CH2]C(C)(C)Cl + [SH] | 74.4 |

## CC(C)(F)CBr

| bond | radicals formed | enthalpy of homolysis (kcal/mol) |
| --- | --- | --- |
| C-F | C[C](C)CBr + [F] | 110.6 |
| C-H | [CH2]C(C)(F)CBr + [H] | 103.7 |
| C-H | CC(C)(F)[CH]Br + [H] | 100.0 |
| C-C | C[C](C)F + [CH2]Br | 89.5 |
| C-C | [CH3] + C[C](F)CBr | 87.4 |
| C-Br | [CH2]C(C)(C)F + [Br] | 71.6 |